Computed tautomeric equilibria (isolated molecules, 298.15 K, from a machine-learned potential, ±3 kJ/mol)

tautomer A: tautomer B | ΔH (A to B) (kJ/mol) | ΔG (A to B) (kJ/mol)
CC(C)C1C=Nc2cc(C(=O)O)ccc21: CC(C)c1c[nH]c2cc(C(=O)O)ccc12 | -45.4 | -46.2
CC(C)C1=C2C=CC(C(=O)O)C=C2N=C1: CC(C)c1c[nH]c2cc(C(=O)O)ccc12 | -149.4 | -148.0
CC(C)C1=c2ccc(=C(O)O)cc2N=C1: CC(C)c1c[nH]c2cc(C(=O)O)ccc12 | -178.3 | -177.3
CC(C)C1=C2C=CC(C(N)=O)C=C2N=C1: CC(C)c1c[nH]c2cc(C(N)=O)ccc12 | -135.5 | -133.5
CC(C)c1c[nH]c2cc(C(=N)O)ccc12: CC(C)c1c[nH]c2cc(C(N)=O)ccc12 | -47.7 | -48.8
CC(C)C1=c2ccc(=C(N)O)cc2N=C1: CC(C)c1c[nH]c2cc(C(N)=O)ccc12 | -153.6 | -152.5
CC(C)C1=C2C=CC(C(=N)O)C=C2N=C1: CC(C)c1c[nH]c2cc(C(N)=O)ccc12 | -187.2 | -186.8
CC(C)C1=CN=C2CC(=S)C=CC12: CC(C)c1c[nH]c2cc(S)ccc12 | -159.3 | -162.7
CC(C)C1=CN=C2C=C(S)C=CC12: CC(C)c1c[nH]c2cc(S)ccc12 | -154.0 | -156.6
CC(C)C1=CN=C2CC(=S)CC=C12: CC(C)c1c[nH]c2cc(S)ccc12 | -155.0 | -157.3
CC(C)C1=CN=C2C=C(S)CC=C12: CC(C)c1c[nH]c2cc(S)ccc12 | -123.0 | -124.3
CC(C)c1ccc2c(c1)N=CC2C(N)=O: CC(C)c1ccc2c(C(N)=O)c[nH]c2c1 | -49.7 | -48.4
CC(C)c1ccc2c(c1)N=CC2=C(N)O: CC(C)c1ccc2c(C(N)=O)c[nH]c2c1 | -93.0 | -92.4
CC(C)c1ccc2c(C(=N)O)c[nH]c2c1: CC(C)c1ccc2c(C(N)=O)c[nH]c2c1 | -46.4 | -46.9
CC(C)c1ccc2c(c1)N=CC2C(=N)O: CC(C)c1ccc2c(C(N)=O)c[nH]c2c1 | -100.2 | -100.5
CC(C)c1ccc2c(c1)N=CC2=CO: CC(C)c1ccc2c(C=O)c[nH]c2c1 | -65.3 | -64.9
CC(C)c1ccc2c(c1)N=CC2C=O: CC(C)c1ccc2c(C=O)c[nH]c2c1 | -68.9 | -66.9
CCC1=c2ccc(=C(O)OC)cc2N=C1: CCc1c[nH]c2cc(C(=O)OC)ccc12 | -184.8 | -183.7
CCC1=C2C=CC(C(=O)OC)C=C2N=C1: CCc1c[nH]c2cc(C(=O)OC)ccc12 | -149.1 | -148.0
CCC1C=Nc2cc(C(=O)OC)ccc21: CCc1c[nH]c2cc(C(=O)OC)ccc12 | -47.1 | -48.3